# Calculated reaction enthalpies from bond strengths (gas phase, 298.15 K, bond dissociation enthalpies in kcal/mol, machine-learned potential, ±0.6 kcal/mol)

COC(=O)CNC(=O)NCSC + OO (hydrogen peroxide) -> COO (methyl hydroperoxide) + CSCNC(=O)NCC(=O)O: ΔH -2.7 kcal/mol
  broken: O-C in COC(=O)CNC(=O)NCSC 101.2, O-O in OO (hydrogen peroxide) 50.1
  formed: O-O in COO (methyl hydroperoxide) 44.1, C-O in CSCNC(=O)NCC(=O)O 109.9